**Calculated bonds broken and formed (gas phase, 298.15 K, bond dissociation enthalpies in kJ/mol, ±2 kJ/mol)**

N#Cc1ccc2cc(C(N)=O)oc2c1 + hydrogen chloride (Cl) -> N#Cc1ccc2cc(C(N)=O)oc2c1Cl + hydrogen ([H][H]); broken C-H in N#Cc1ccc2cc(C(N)=O)oc2c1 489.4, Cl-H in hydrogen chloride (Cl) 431.1; formed C-Cl in N#Cc1ccc2cc(C(N)=O)oc2c1Cl 408.5, H-H in hydrogen ([H][H]) 435.4; ΔH 920.5 - 843.9 = 76.6 kJ/mol

N#CCOC(=O)C(O)C1CC1 + ammonia (N) -> N#CCOC(=O)C(N)O + cyclopropane (C1CC1); broken C-C in N#CCOC(=O)C(O)C1CC1 354.2, N-H in ammonia (N) 448.6; formed C-N in N#CCOC(=O)C(N)O 314.4, C-H in cyclopropane (C1CC1) 454.7; ΔH 802.8 - 769.1 = 33.7 kJ/mol